Reaction enthalpies from bond strengths, calculated (isolated molecules, 298.15 K, bond dissociation enthalpies in kcal/mol, ±0.5 kcal/mol)

N#Cc1ccncc1F + Br → Fc1cnccc1Br + C#N: ΔH 10.7 kcal/mol
  broken: C-C in N#Cc1ccncc1F 131.2, Br-H in Br 87.2
  formed: C-Br in Fc1cnccc1Br 81.4, C-H in C#N 126.3

NCc1ccncc1O + BrBr → NCBr + Oc1cnccc1Br: ΔH -4.3 kcal/mol
  broken: C-C in NCc1ccncc1O 101.1, Br-Br in BrBr 46.0
  formed: C-Br in NCBr 68.1, C-Br in Oc1cnccc1Br 83.3

NCc1ccncc1S + O → OCc1ccncc1S + N: ΔH 4.3 kcal/mol
  broken: C-N in NCc1ccncc1S 75.1, O-H in O 118.6
  formed: C-O in OCc1ccncc1S 82.2, N-H in N 107.2